**Calculated enthalpies of isomers (gas phase, 298.15 K)**

C11H13NO (±1 kJ/mol)

isomer                relative enthalpy (kJ/mol)
OCC/C=C/C=C/c1ccncc1  0.0
OCC/C=C\C=C\c1ccncc1  3.0
OCC/C=C/C=C\c1ccncc1  10.3
OCC/C=C\C=C/c1ccncc1  14.4

C12H14N2O (±3 kJ/mol)

isomer                            relative enthalpy (kJ/mol)
CC(=O)N[C@@H]1C=C(c2ccc(N)cc2)C1  0.0
C=Cc1cc(NC(C)=O)cc(C2CC2)n1       6.5
CC(=O)C/C=C/C=N/c1ccc(N)cc1       18.4
CC(=O)N/N=C/C=C/c1ccc(C)cc1       18.4
COCN(C)/C=C/c1ccc(C#N)cc1         68.5
C#Cc1cc(N(C)C)ccc1NC(C)=O         85.4
CC#CC/N=C(\Cc1ccncc1)OC           173.8
COc1ccccc1C#CC1NCCN1              198.2

C8H15N3S (±2 kJ/mol)

isomer                                 relative enthalpy (kJ/mol)
C1C[C@@H]2CN[C@@H]3SCN[C@H]3[C@@H]2N1  0.0
C1CN[C@@H]2N[C@@H]3CSN[C@@H]3[C@H]2C1  0.7
CNCN(CN)c1csc(C)c1                     17.6
CN(C)[C@@H]1CCSCN(C#N)C1               74.7

C13H14 (±1 kJ/mol)

isomer                   relative enthalpy (kJ/mol)
C=Cc1cccc(/C=C/C2CC2)c1  0.0
C=Cc1cccc(/C=C\C2CC2)c1  1.6